# Conformers of C1=C(Cc2ccccc2)CC1, calculated (gas phase, atoms numbered as in the SMILES, hydrogens last, machine-learned potential, ±0.4 kJ/mol)

| conformer | shape | energy above the lowest (kJ/mol) |
| --- | --- | --- |
| 1 | C1-C2-C3-C4 -1°; C2-C3-C4-C5 -89° | 0.00 |
| 2 | C1-C2-C3-C4 121°; C2-C3-C4-C5 -73° | 1.07 |
| 3 | C1-C2-C3-C4 122°; C2-C3-C4-C5 88° | 1.44 |